Calculated forces (±0.9 kJ/mol/Å), one bond to hydrogen stretched or pressed. Atoms in the order of the SMILES, hydrogens last

molecule      bond   relaxed length (Å)  length (Å)  force on H, away from its neighbour (kJ/mol/Å)  energy above the relaxed shape (kJ/mol)
CO/C=C/C=C\N  C1–H8  1.084               1.301       -392.8                                          52.0